# Calculated reaction enthalpies from bond strengths (gas phase, 298.15 K, bond dissociation enthalpies in kJ/mol, ±3 kJ/mol)

CC(=O)NC(N)C(=O)NCC(C)(C)C + hydrogen fluoride (F) → CC(=O)NF + CC(C)(C)CNC(=O)CN: ΔH 281 kJ/mol
  broken: N-C in CC(=O)NC(N)C(=O)NCC(C)(C)C 373, F-H in hydrogen fluoride (F) 570
  formed: N-F in CC(=O)NF 301, C-H in CC(C)(C)CNC(=O)CN 361